Computed isomers (gas phase, 298.15 K):

C9H10O4 (±0.6 kcal/mol):

isomer: enthalpy above the lowest of these (kcal/mol)
- O=C(O)C[C@@H]1C=C[C@H](C(=O)O)C=C1: 0.0
- COC(=O)[C@@H]1C=C[C@H](C(=O)O)C=C1: 10.8
- C#CC[C@H]1COC(=O)[C@@H]1OC(C)=O: 36.8
- C#CC[C@H]1C(=O)OC[C@@H]1C(=O)OC: 37.3

C8H10N2OS (±0.5 kcal/mol):

- CSc1ncccc1NC(C)=O: 0.0
- N#C[C@](O)(CCN)c1cccs1: 23.4

C12H17NS (±0.2 kcal/mol):

- C[C@H](c1cccnc1)[C@H]1CCCSC1: 0.0
- C[C@H](c1cccnc1)[C@@H]1CCCSC1: 0.1

C7H12O2S (±0.2 kcal/mol):

- CO/C=C(\C1CC1)[S@](C)=O: 0.0
- CO/C=C(/C1CC1)[S@](C)=O: 2.2

C9H18O2Si (±0.2 kcal/mol):

- CO[C@H]1CC[C@@H]([Si](C)(C)C)C1=O: 0.0
- CO[C@H]1CC[C@H]([Si](C)(C)C)C1=O: 0.8

C8H18N2O2S (±0.2 kcal/mol):

- CO[C@]1(N(C)C)CNCS[C@]1(C)O: 0.0
- CO[C@]1(N(C)C)CNCS[C@@]1(C)O: 2.9

C13H18F2N5O2P (±0.3 kcal/mol):

- CP(C)[C@]1([C@@H](O)c2nnon2)[C@H]2CC[C@H](C#N)C[C@H]2N1C(F)F: 0.0
- CP(C)[C@]1([C@H](O)c2nnon2)[C@H]2CC[C@@H](C#N)C[C@H]2N1C(F)F: 0.1
- CP(C)[C@]1([C@@H](O)c2nnon2)[C@H]2CC[C@H](C#N)C[C@@H]2N1C(F)F: 5.1
- CP(C)[C@]1([C@H](O)c2nnon2)[C@H]2CC[C@H](C#N)C[C@@H]2N1C(F)F: 5.7

C14H13N3O3S (±0.3 kcal/mol):

- C#Cc1conc1S(=O)(=O)NC/C=N/c1ccc(C)cc1: 0.0
- C#Cc1conc1S(=O)(=O)NC/C=N\c1ccc(C)cc1: 4.2